Reaction enthalpies from bond strengths (computed, gas phase, 298.15 K, bond dissociation enthalpies in kcal/mol, ±0.6 kcal/mol):

FC(F)(F)c1cc2cccc(Cl)c2[nH]1 + [H][H] → FC(F)(F)c1cc2ccccc2[nH]1 + Cl; broken C-Cl in FC(F)(F)c1cc2cccc(Cl)c2[nH]1 97.9, H-H in [H][H] 104.1; formed C-H in FC(F)(F)c1cc2ccccc2[nH]1 113.2, Cl-H in Cl 103.0; ΔH 202.0 - 216.2 = -14.2 kcal/mol

FC(F)(F)c1cc2ccccc2[nH]1 + Cl → FC(F)(F)c1[nH]c2ccccc2c1Cl + [H][H]; broken C-H in FC(F)(F)c1cc2ccccc2[nH]1 120.7, Cl-H in Cl 103.0; formed C-Cl in FC(F)(F)c1[nH]c2ccccc2c1Cl 101.6, H-H in [H][H] 104.1; ΔH 223.7 - 205.7 = 18.0 kcal/mol

FC(F)(F)c1cccc2cc(Br)[nH]c12 + O → Oc1cccc2cc(Br)[nH]c12 + FC(F)F; broken C-C in FC(F)(F)c1cccc2cc(Br)[nH]c12 111.9, O-H in O 118.6; formed C-O in Oc1cccc2cc(Br)[nH]c12 112.3, C-H in FC(F)F 106.6; ΔH 230.5 - 218.9 = 11.6 kcal/mol

Fc1cc2cccc(-c3ccccc3)c2[nH]1 + F → Fc1cc2cccc(F)c2[nH]1 + c1ccccc1; broken C-C in Fc1cc2cccc(-c3ccccc3)c2[nH]1 119.9, F-H in F 136.3; formed C-F in Fc1cc2cccc(F)c2[nH]1 126.0, C-H in c1ccccc1 112.6; ΔH 256.2 - 238.6 = 17.6 kcal/mol